Calculated reaction enthalpies from bond strengths (gas phase, 298.15 K, bond dissociation enthalpies in kcal/mol, ±0.5 kcal/mol):

CBc1ccc(N)cc1 + hydrogen fluoride (F) -> Nc1ccc(F)cc1 + BC; broken C-B in CBc1ccc(N)cc1 122.0, F-H in hydrogen fluoride (F) 136.3; formed C-F in Nc1ccc(F)cc1 126.4, B-H in BC 104.2; ΔH 258.3 - 230.6 = 27.7 kcal/mol